# Bonds broken and formed, computed (gas phase, 298.15 K, bond dissociation enthalpies in kJ/mol, ±1.8 kJ/mol)

NC=NCN + O → NO + C=NCN: ΔH 233.2 kJ/mol
  broken: N-C in NC=NCN 407.9, O-H in O 496.4
  formed: N-O in NO 265.9, C-H in C=NCN 405.2